**Enthalpies of isomers, computed (gas phase, 298.15 K)**

**C8H10O4 (±0.9 kJ/mol)**

isomer	enthalpy above the lowest of these (kJ/mol)
CC(=O)O[C@H]1[C@@H]2[C@@H](OC(C)=O)[C@H]12	13
CC(=O)O[C@H]1[C@@H]2[C@H](OC(C)=O)[C@H]12	0

**C9H10Br2O (±2 kJ/mol)**

isomer	enthalpy above the lowest of these (kJ/mol)
COc1ccc(CC(Br)Br)cc1	3
BrC(Br)CCOc1ccccc1	0

**C5H5NO2 (±1.5 kJ/mol)**

isomer	enthalpy above the lowest of these (kJ/mol)
C=Cc1cc(O)on1	48
CC(=O)c1cnoc1	8
C#C[C@@](O)(C#N)CO	109
N#C[C@@H](O)/C=C/C=O	0
O/N=C\c1ccoc1	80

**C4H11N3O2 (±1.7 kJ/mol)**

isomer	enthalpy above the lowest of these (kJ/mol)
NC[C@@](N)(O)CC(N)=O	0
NCCOC(=O)NCN	48
NC[C@@H](N)C(=O)NCO	51
NCNC(=O)NCCO	40
CO[C@@H](N)C(=O)NCN	91

**C6H10O3 (±0.8 kJ/mol)**

isomer	enthalpy above the lowest of these (kJ/mol)
O=C(O)CC/C=C/CO	5
O=C(O)CC/C=C\CO	0

**C8H12O4 (±0.9 kJ/mol)**

isomer	enthalpy above the lowest of these (kJ/mol)
CC(=O)O[C@@H]1CCC[C@@H](C=O)O1	0
CC(=O)O[C@@H]1CCC[C@H](C=O)O1	3

**C6H13ClN2 (±0.8 kJ/mol)**

isomer	enthalpy above the lowest of these (kJ/mol)
NC[C@@H]1CCC[C@H](Cl)N1	24
NC[C@@H]1CCC[C@@H](Cl)N1	0

**C9H12N2O2 (±1 kJ/mol)**

isomer	enthalpy above the lowest of these (kJ/mol)
CC(=O)N[C@@H]1CCC(=O)[C@H](C#N)C1	0
CC(=O)N[C@@H]1CCC(=O)[C@@H](C#N)C1	0